Calculated vibrations (isolated molecules, harmonic)

CSc1ccc2cncc(S(=O)(=O)c3nc4cncnc4o3)c2c1, C15H10N4O3S2:

Harmonic vibrations (cm^-1): 18, 27, 32, 58, 91, 97, 106, 137, 158, 196, 209, 244, 249, 265, 268, 287, 294, 319, 338, 353, 394, 416, 431, 466, 491, 528, 542, 563, 567, 583, 621, 629, 643, 662, 672, 696, 720, 746, 780, 812, 822, 834, 874, 878, 890, 912, 940, 942, 943, 973, 983, 995, 997, 1000, 1013, 1110, 1124, 1134, 1155, 1173, 1196, 1242, 1245, 1253, 1262, 1306, 1312, 1340, 1340, 1359, 1389, 1412, 1420, 1422, 1438, 1472, 1477, 1478, 1491, 1519, 1542, 1602, 1614, 1633, 1656, 1657, 3048, 3142, 3153, 3153, 3180, 3196, 3196, 3211, 3211, 3249
Zero-point energy: 623 kJ/mol
Entropy at 298.15 K (vibrations below 60 cm^-1 counted as 60): 596.9 J/(mol K)
Rotational constants (GHz): 0.262, 0.181, 0.140

C=CC1=C[C@@H]2C=CC[C@H]1C2, C10H12:

Harmonic vibrations (cm^-1): 96, 180, 181, 258, 319, 411, 440, 452, 488, 586, 607, 652, 714, 728, 818, 844, 858, 871, 914, 922, 933, 968, 971, 988, 1016, 1020, 1039, 1058, 1079, 1141, 1168, 1194, 1220, 1260, 1287, 1305, 1319, 1325, 1332, 1362, 1391, 1409, 1451, 1474, 1495, 1621, 1676, 1679, 3018, 3054, 3054, 3078, 3098, 3111, 3149, 3157, 3158, 3182, 3194, 3244
Zero-point energy: 503 kJ/mol
Entropy at 298.15 K (vibrations below 60 cm^-1 counted as 60): 368.6 J/(mol K)
Rotational constants (GHz): 2.499, 1.178, 1.041

N[C@@H](S)C(=O)OCCl, C3H6ClNO2S:

Harmonic vibrations (cm^-1): 45, 55, 95, 199, 225, 272, 300, 320, 356, 400, 515, 616, 703, 753, 782, 852, 887, 948, 1030, 1050, 1138, 1181, 1248, 1297, 1305, 1375, 1430, 1488, 1649, 1816, 2693, 3114, 3128, 3211, 3511, 3605
Zero-point energy: 261 kJ/mol
Entropy at 298.15 K (vibrations below 60 cm^-1 counted as 60): 403.6 J/(mol K)
Rotational constants (GHz): 2.470, 0.818, 0.699

O=c1cc(CF)oc2ccccc12, C10H7FO2:

Harmonic vibrations (cm^-1): 61, 108, 145, 163, 164, 270, 282, 344, 433, 479, 508, 525, 558, 559, 596, 688, 689, 762, 772, 791, 862, 878, 888, 980, 984, 1009, 1045, 1050, 1102, 1122, 1138, 1169, 1194, 1250, 1269, 1270, 1309, 1354, 1380, 1456, 1503, 1506, 1514, 1626, 1662, 1695, 1729, 3060, 3111, 3193, 3204, 3213, 3218, 3240
Zero-point energy: 389 kJ/mol
Entropy at 298.15 K (vibrations below 60 cm^-1 counted as 60): 415.9 J/(mol K)
Rotational constants (GHz): 1.619, 0.570, 0.423

C[C@@H](O[C@@]12CCCCC[C@@H]1CCC2)S(C)(=O)=O, C13H24O3S:

Harmonic vibrations (cm^-1): 30, 45, 66, 110, 119, 153, 180, 195, 207, 219, 225, 234, 249, 266, 292, 318, 338, 349, 365, 412, 416, 456, 469, 488, 498, 522, 568, 578, 624, 671, 692, 785, 806, 829, 832, 860, 872, 881, 903, 933, 939, 968, 972, 978, 1000, 1008, 1021, 1036, 1040, 1056, 1085, 1109, 1124, 1133, 1146, 1156, 1163, 1177, 1210, 1222, 1233, 1244, 1266, 1282, 1290, 1302, 1313, 1320, 1342, 1343, 1352, 1357, 1361, 1370, 1378, 1381, 1393, 1399, 1406, 1412, 1421, 1457, 1468, 1484, 1487, 1489, 1491, 1495, 1502, 1504, 1505, 1508, 1519, 3014, 3024, 3027, 3031, 3032, 3039, 3050, 3054, 3054, 3056, 3060, 3064, 3067, 3069, 3072, 3075, 3079, 3097, 3104, 3113, 3134, 3154, 3172, 3185
Zero-point energy: 954 kJ/mol
Entropy at 298.15 K (vibrations below 60 cm^-1 counted as 60): 546.9 J/(mol K)
Rotational constants (GHz): 0.731, 0.292, 0.274

C[C@@H](O[C@]12CCCCC[C@@H]1CCC2)S(C)(=O)=O, C13H24O3S:

Harmonic vibrations (cm^-1): 29, 54, 66, 90, 114, 124, 138, 178, 203, 212, 221, 224, 245, 274, 292, 305, 330, 355, 390, 400, 405, 442, 464, 482, 498, 537, 538, 610, 650, 678, 711, 791, 807, 812, 814, 828, 853, 891, 928, 931, 963, 969, 977, 982, 1005, 1020, 1038, 1040, 1057, 1078, 1086, 1106, 1116, 1134, 1140, 1148, 1168, 1173, 1193, 1238, 1242, 1250, 1271, 1274, 1288, 1299, 1315, 1329, 1338, 1344, 1345, 1350, 1359, 1364, 1380, 1386, 1399, 1404, 1405, 1410, 1413, 1455, 1465, 1483, 1484, 1488, 1491, 1493, 1498, 1502, 1504, 1505, 1520, 3009, 3014, 3020, 3026, 3036, 3038, 3045, 3049, 3053, 3055, 3056, 3066, 3068, 3073, 3076, 3086, 3087, 3095, 3102, 3119, 3135, 3153, 3170, 3185
Zero-point energy: 954 kJ/mol
Entropy at 298.15 K (vibrations below 60 cm^-1 counted as 60): 553.7 J/(mol K)
Rotational constants (GHz): 0.602, 0.376, 0.296